# Geometry of Cc1nc(/C=C/c2nccc(B(O)O)n2)oc1O, C10H10BN3O4 (calculated, gas phase, Å, at the energy minimum)

28
Cc1nc(/C=C/c2nccc(B(O)O)n2)oc1O
O -2.2717 -1.0505 -1.0487
O -3.9065 -2.3093 -2.0808
O 6.1293 -0.3423 1.0429
C -4.2975 -0.1453 -0.9815
C -5.7492 0.1269 -1.1313
H -6.2382 -0.7007 -1.6403
C 1.4064 0.5132 0.5837
C 2.5245 2.0947 1.7704
N 2.5004 -0.2250 0.3625
C -3.5716 -1.2068 -1.3997
H 6.8116 -0.9736 0.8047
H -6.2165 0.2607 -0.1571
H -3.1582 -2.9117 -2.0820
N 1.3711 1.6654 1.2725
C -2.2564 0.1581 -0.3966
H 0.2286 -0.9413 -0.5006
C 3.6662 0.2219 0.8700
H 3.7954 -1.8947 -0.3958
C -1.0148 0.6463 0.1378
C 3.7185 1.4033 1.5964
B 4.9107 -0.6996 0.5666
H -5.9149 1.0354 -1.7085
C 0.1568 0.0018 0.0224
H 4.6505 1.7626 2.0059
H -1.0725 1.5913 0.6584
N -3.4207 0.7225 -0.3378
O 4.7293 -1.8255 -0.1611
H 2.4895 3.0222 2.3279

Rotational constants (GHz): 1.155, 0.145, 0.129